**Geometry, calculated (gas phase, Å, at the energy minimum)**

**C=C(CN)CO/C=C\S, C6H11NOS**

20
C=C(CN)CO/C=C\S
C -0.8468 0.9012 0.6189
H -2.6353 1.4064 1.6139
H 0.9898 1.7127 1.3479
H 2.3278 -2.5157 -1.4523
H -2.5482 -0.0899 -0.1820
C 1.6167 -0.7990 -0.5044
H 1.9403 -2.1250 1.7897
C -1.4815 0.0049 -0.4056
O 1.3236 -0.1631 0.6626
H -1.5087 -0.1639 -2.4462
H -1.0408 -0.9909 -0.3277
H -1.0872 2.1444 2.3051
S 2.3419 -3.0448 0.9058
C 0.6402 1.0844 0.5319
H 1.4515 -0.2398 -1.4157
C 2.0791 -2.0507 -0.5119
C -1.5608 1.5178 1.5616
N -1.1999 0.5050 -1.7542
H 0.9144 1.5465 -0.4181
H -1.7161 1.3595 -1.9191

Rotational constants (GHz): 2.387, 0.674, 0.609

**C=C(CN)CO/C=C\[S@@](C)=O, C7H13NO2S**

24
C=C(CN)CO/C=C\[S@@](C)=O
C -0.2194 -0.5233 -1.7038
H 2.6370 0.7309 1.6050
H -0.0674 0.0390 2.3770
C 1.6289 0.3924 1.3489
N 0.9288 0.0307 2.5729
H -3.3494 1.8439 -1.9282
C -3.3403 1.6313 -0.8607
H 1.0829 0.7461 3.2700
H -2.2898 -0.8122 -1.4679
H 1.1528 1.2193 0.8084
C -1.4436 -0.1559 -1.3191
C 1.7577 -0.7712 0.3993
H 2.8210 0.3068 -1.1411
O 0.8559 0.2807 -1.5692
H -0.0339 -1.4937 -2.1580
H 2.2167 -1.2919 -1.6352
H -3.9558 0.7653 -0.6242
C 1.6100 -2.0433 0.7680
H 1.3882 -2.2919 1.7950
H -3.6811 2.4966 -0.2984
C 2.0056 -0.4056 -1.0317
O -1.7551 0.8514 1.0815
H 1.7077 -2.8445 0.0470
S -1.6572 1.2992 -0.3355

Rotational constants (GHz): 1.438, 0.678, 0.532

**C=C(CN)CO/C=C\[N+](=O)[O-], C6H10N2O3**

21
C=C(CN)CO/C=C\[N+](=O)[O-]
N 0.8190 -1.0525 2.5331
O -1.8874 2.6196 0.4686
H 1.6286 -1.9649 -1.6386
H 0.2478 -0.8966 3.3511
C 0.8126 -1.1142 0.1123
H 0.6095 -3.0920 -0.5858
N -2.2294 2.5996 -0.7061
C -0.0183 -1.2737 1.3542
O -3.1972 3.2013 -1.1657
H 1.9624 0.5698 0.7601
C 1.3925 0.2492 -0.1063
C -0.3270 1.1833 -1.3698
C 1.0265 -2.1077 -0.7511
H -1.9183 1.7802 -2.6233
H 1.3925 -1.8647 2.7153
C -1.4775 1.8147 -1.6442
H 2.0181 0.2798 -1.0002
H -0.5136 -2.2488 1.3333
O 0.3362 1.2246 -0.2212
H -0.7940 -0.5065 1.3546
H 0.1171 0.5993 -2.1703

Rotational constants (GHz): 2.079, 0.549, 0.488

**C=C(CN)CO/C=C/c1ccc(C#N)cc1, C13H14N2O**

30
C=C(CN)CO/C=C/c1ccc(C#N)cc1
C -3.9063 -1.2530 -1.3788
C 4.2832 0.1077 -0.2831
H -5.0776 -0.0961 1.5878
C -0.7117 0.1139 0.1171
O 1.4556 0.6141 -0.8087
H -0.4123 0.3288 1.1330
N 4.1970 -1.1546 0.4528
C -3.0350 0.0052 0.9350
H -0.1202 0.0970 -1.9230
H 4.9835 2.4985 0.8082
C -2.1091 -0.2752 -0.0769
C 0.1624 0.2537 -0.8914
H 3.8975 -0.0710 -1.2871
C -4.8186 -0.9506 -0.3642
C 3.4257 1.1466 0.3812
N -7.3199 -1.5688 -0.6412
H 4.6131 -1.9044 -0.0812
C -4.3742 -0.3231 0.8000
H -1.8754 -1.1990 -2.0114
C 1.9703 0.8267 0.5065
H 4.7113 -1.0871 1.3210
C 3.9252 2.2834 0.8662
H 1.4326 1.6496 0.9824
H 3.2897 3.0254 1.3296
C -6.2014 -1.2930 -0.5161
H -4.2500 -1.7560 -2.2710
H 1.8302 -0.0877 1.0876
H -2.6965 0.4967 1.8372
C -2.5700 -0.9257 -1.2300
H 5.3007 0.4981 -0.3819

Rotational constants (GHz): 2.029, 0.155, 0.150

**C=C(CN)CO/C=C/c1ccc(N)cc1, C12H16N2O**

31
C=C(CN)CO/C=C/c1ccc(N)cc1
C 3.0411 -3.2858 0.8065
H 4.0205 -1.7209 -2.1493
C -1.3503 2.5335 -0.7006
H 2.2161 -2.1487 2.2936
H -4.6166 1.3760 0.9617
C -2.4460 3.3848 -0.6732
C -1.4023 1.2499 -0.1520
O 0.7922 -1.8071 -0.1384
N 3.0653 -2.6737 2.1326
C 4.0128 -2.4050 -1.3117
C 2.0701 -1.2276 -0.3653
H -2.3711 4.3746 -1.1053
H -5.6268 3.3792 0.0544
C -3.7038 1.7011 0.4789
C -0.2191 0.3858 -0.2311
N -4.7366 3.8448 -0.0069
H -4.7498 4.5545 -0.7204
H -0.4329 2.8711 -1.1661
C -3.6445 2.9753 -0.0909
H 2.0803 -0.6995 -1.3216
H 3.8380 -2.0254 2.2095
H 0.7162 0.8829 -0.4501
C -0.2537 -0.9453 -0.0848
C 3.0895 -2.3239 -0.3527
H 2.2731 -0.5004 0.4288
H 2.1289 -3.8783 0.7392
C -2.6027 0.8602 0.4524
H 4.7840 -3.1626 -1.2799
H -2.6799 -0.1088 0.9268
H -1.1730 -1.4853 0.0911
H 3.8810 -3.9755 0.7251

Rotational constants (GHz): 2.037, 0.186, 0.177

**C=C(CN)CO/C=C\c1ccc(N)cc1, C12H16N2O**

31
C=C(CN)CO/C=C\c1ccc(N)cc1
H 1.4733 0.6316 2.5100
H -3.7148 -0.3828 3.1582
C -1.8649 -1.1604 -0.2699
H -0.7182 0.8744 -3.4859
C 2.5271 0.6564 -2.5435
H -2.9498 1.2840 3.3954
C 2.3474 -0.1154 -1.3944
C 1.0839 -0.5278 -0.9972
N 0.6458 0.1650 2.8540
C -0.0554 -0.1752 -1.7364
C -1.5839 -1.5868 2.0061
H 0.6202 0.3006 3.8559
H -0.8674 -2.1129 2.6315
C 1.4021 1.0051 -3.2912
H 3.8985 1.3151 -3.8841
H -2.9251 -1.3246 -0.1056
H -2.1946 -0.2484 -2.0728
C -1.4233 -0.5378 -1.3705
H 4.5507 0.5403 -2.5706
C -1.7351 -0.1633 2.4623
N 3.7971 1.1196 -2.9019
H -2.5478 -2.1031 2.0418
H 3.2110 -0.3993 -0.8056
C 0.1411 0.5926 -2.8907
H -0.3650 0.7926 1.1595
H 0.9783 -1.1295 -0.1079
H -0.7982 1.7413 2.5801
C -0.5515 0.7329 2.2333
H 1.5169 1.6040 -4.1856
O -1.0392 -1.6558 0.6903
C -2.8595 0.2681 3.0351

Rotational constants (GHz): 1.155, 0.312, 0.275